Relaxed molecules, calculated positions (Å). Atoms in the order of the SMILES, hydrogens last

## C=C(C)C[C@@H](N)C(=O)O

Positions:
C1 -0.422 1.552 1.769
C2 -0.867 0.763 0.785
C3 -1.947 1.197 -0.159
C4 -0.286 -0.605 0.566
C5 0.497 -0.700 -0.750
N6 1.637 0.213 -0.722
C7 0.983 -2.142 -0.894
O8 0.247 -3.048 -1.177
O9 2.283 -2.311 -0.636
H10 -0.838 2.537 1.929
H11 0.352 1.219 2.447
H12 -2.344 2.172 0.118
H13 -1.575 1.263 -1.183
H14 -2.765 0.475 -0.166
H15 0.384 -0.861 1.389
H16 -1.077 -1.356 0.530
H17 -0.181 -0.519 -1.587
H18 1.424 1.025 -0.156
H19 1.874 0.539 -1.648
H20 2.622 -1.411 -0.461

Double bonds: C1=C2, C7=O8

Angles: C1–C2–C3 122°, C1–C2–C4 121°, C3–C2–C4 117°, C2–C4–C5 112°, C4–C5–N6 110°, C4–C5–C7 108°, N6–C5–C7 110°, C5–C7–O8 123°, C5–C7–O9 114°, O8–C7–O9 123°

C5 [C@@H]: H17, N6, C7 clockwise seen from C4

## N#CC(C#N)C[C@@H]1CO1

Positions:
N1 3.109 0.119 -0.486
C2 2.173 -0.163 0.129
C3 0.937 -0.484 0.856
C4 1.154 -0.409 2.305
N5 1.274 -0.341 3.452
C6 -0.210 0.452 0.424
C7 -0.515 0.255 -1.031
C8 -1.892 0.160 -1.506
O9 -1.093 -1.016 -1.342
H10 0.656 -1.509 0.606
H11 -1.086 0.204 1.022
H12 0.067 1.485 0.627
H13 0.250 0.572 -1.731
H14 -2.702 0.261 -0.795
H15 -2.120 0.415 -2.532

Triple bonds: N1#C2, C4#N5

Angles: N1–C2–C3 177°, C2–C3–C4 111°, C2–C3–C6 111°, C4–C3–C6 111°, C3–C4–N5 177°, C3–C6–C7 110°, C6–C7–C8 121°, C6–C7–O9 114°, C8–C7–O9 59°, C7–C8–O9 59°, C7–O9–C8 61°